**Computed bond lengths and angles (isolated molecules, atoms numbered as in the SMILES, hydrogens last)**

COc1ccc(/C=C/C=N/[N+](=O)[O-])cc1:

bond	length (Å)
C1-O2	1.417
O2-C3	1.352
C3:C4	1.392
C4:C5	1.392
C5:C6	1.394
C6-C7	1.454
C7=C8	1.348
C8-C9	1.437
C9=N10	1.286
N10-N11	1.452
N11=O12	1.209
N11-O13	1.219
C6:C14	1.405
C14:C15	1.377
C15:C3	1.401

angle	value (degrees)
C1-O2-C3	117.1
O2-C3-C4	124.6
O2-C3-C15	115.6
C4-C3-C15	119.8
C3-C4-C5	119.2
C4-C5-C6	121.8
C5-C6-C7	119.1
C5-C6-C14	118.0
C7-C6-C14	123.0
C6-C7-C8	127.0
C7-C8-C9	120.2
C8-C9-N10	119.6
C9-N10-N11	112.0
N10-N11-O12	113.5

COc1ccc(/C=C/C=N\[N+](=O)[O-])cc1:

bond	length (Å)
C1-O2	1.417
O2-C3	1.352
C3:C4	1.401
C4:C5	1.377
C5:C6	1.405
C6-C7	1.454
C7=C8	1.347
C8-C9	1.443
C9=N10	1.285
N10-N11	1.432
N11=O12	1.213
N11-O13	1.213
C6:C14	1.394
C14:C15	1.392
C15:C3	1.391

angle	value (degrees)
C1-O2-C3	117.1
O2-C3-C4	115.6
O2-C3-C15	124.6
C4-C3-C15	119.8
C3-C4-C5	120.3
C4-C5-C6	120.9
C5-C6-C7	123.0
C5-C6-C14	118.0
C7-C6-C14	119.0
C6-C7-C8	126.9
C7-C8-C9	120.0
C8-C9-N10	128.3
C9-N10-N11	112.5
N10-N11-O12	116.2

COc1ccc(/C=C\C=N/[N+](=O)[O-])cc1:

bond	length (Å)
C1-O2	1.417
O2-C3	1.353
C3:C4	1.399
C4:C5	1.380
C5:C6	1.403
C6-C7	1.463
C7=C8	1.348
C8-C9	1.450
C9=N10	1.284
N10-N11	1.433
N11=O12	1.212
N11-O13	1.213
C6:C14	1.394
C14:C15	1.393
C15:C3	1.392

angle	value (degrees)
C1-O2-C3	117.1
O2-C3-C4	115.7
O2-C3-C15	124.5
C4-C3-C15	119.8
C3-C4-C5	120.0
C4-C5-C6	121.2
C5-C6-C7	119.2
C5-C6-C14	118.0
C7-C6-C14	122.7
C6-C7-C8	127.4
C7-C8-C9	123.6
C8-C9-N10	127.6
C9-N10-N11	112.8
N10-N11-O12	116.3

COc1ccc(/C=C\C=N\[N+](=O)[O-])cc1:

bond	length (Å)
C1-O2	1.417
O2-C3	1.353
C3:C4	1.392
C4:C5	1.392
C5:C6	1.395
C6-C7	1.463
C7=C8	1.349
C8-C9	1.444
C9=N10	1.285
N10-N11	1.448
N11=O12	1.219
N11-O13	1.209
C6:C14	1.404
C14:C15	1.379
C15:C3	1.399

angle	value (degrees)
C1-O2-C3	117.1
O2-C3-C4	124.5
O2-C3-C15	115.7
C4-C3-C15	119.8
C3-C4-C5	119.6
C4-C5-C6	121.4
C5-C6-C7	123.2
C5-C6-C14	117.9
C7-C6-C14	118.9
C6-C7-C8	127.8
C7-C8-C9	124.0
C8-C9-N10	119.2
C9-N10-N11	111.5
N10-N11-O12	119.1